Bond dissociation enthalpies, calculated (isolated molecules, 298.15 K, some bonds left out, machine-learned potential, ±0.5 kcal/mol)

ONc1c(B(O)O)c2cnccc2c2[nH]nnc12

| bond | radicals formed | bond dissociation enthalpy (kcal/mol) |
| --- | --- | --- |
| B-O | O[B]c1c(NO)c2nn[nH]c2c2ccncc12 + hydroxyl radical ([OH]) | 146.0 |
| C-B | ONc1[c]c2cnccc2c2[nH]nnc12 + O[B]O | 119.7 |
| O-H | [O]B(O)c1c(NO)c2nn[nH]c2c2ccncc12 + hydrogen atom ([H]) | 114.8 |
| C-H | ONc1c(B(O)O)c2cnc[c]c2c2[nH]nnc12 + hydrogen atom ([H]) | 112.5 |
| C-H | ONc1c(B(O)O)c2cn[c]cc2c2[nH]nnc12 + hydrogen atom ([H]) | 108.5 |
| C-H | ONc1c(B(O)O)c2[c]nccc2c2[nH]nnc12 + hydrogen atom ([H]) | 101.7 |
| N-H | ONc1c2c(c3ccncc3c1B(O)O)[N]N=N2 + hydrogen atom ([H]) | 87.3 |
| C-N | [NH]O + OB(O)c1[c]c2nn[nH]c2c2ccncc12 | 86.4 |
| N-H | O[N]c1c(B(O)O)c2cnccc2c2[nH]nnc12 + hydrogen atom ([H]) | 72.0 |
| O-H | [O]Nc1c(B(O)O)c2cnccc2c2[nH]nnc12 + hydrogen atom ([H]) | 71.9 |
| N-O | hydroxyl radical ([OH]) + [NH]c1c(B(O)O)c2cnccc2c2[nH]nnc12 | 43.2 |

ONC1CCCCCNC1Br

| bond | radicals formed | bond dissociation enthalpy (kcal/mol) |
| --- | --- | --- |
| N-H | ONC1CCCCC[N]C1Br + hydrogen atom ([H]) | 99.4 |
| C-H | ONC1[CH]CCCCNC1Br + hydrogen atom ([H]) | 98.0 |
| C-H | ONC1CCCCCN[C]1Br + hydrogen atom ([H]) | 97.6 |
| C-H | ONC1CC[CH]CCNC1Br + hydrogen atom ([H]) | 97.4 |
| C-H | ONC1C[CH]CCCNC1Br + hydrogen atom ([H]) | 95.8 |
| C-H | ONC1CCC[CH]CNC1Br + hydrogen atom ([H]) | 95.2 |
| C-H | ONC1CCCC[CH]NC1Br + hydrogen atom ([H]) | 93.8 |
| N-H | O[N]C1CCCCCNC1Br + hydrogen atom ([H]) | 84.0 |
| O-H | [O]NC1CCCCCNC1Br + hydrogen atom ([H]) | 75.9 |
| C-Br | ONC1[CH]NCCCCC1 + bromine atom ([Br]) | 71.5 |
| C-N | [NH]O + BrC1[CH]CCCCCN1 | 68.2 |
| N-O | hydroxyl radical ([OH]) + [NH]C1CCCCCNC1Br | 64.7 |

CN=C(CC(=O)O)OC

| bond | radicals formed | bond dissociation enthalpy (kcal/mol) |
| --- | --- | --- |
| O-H | CN=C(CC([O])=O)OC + hydrogen atom ([H]) | 109.8 |
| C-O | CN=C(C[C]=O)OC + hydroxyl radical ([OH]) | 109.0 |
| C-H | [CH2]OC(CC(=O)O)=NC + hydrogen atom ([H]) | 98.9 |
| C-O | CN=[C]CC(=O)O + methoxy radical (C[O]) | 94.9 |
| C-H | [CH2]N=C(CC(=O)O)OC + hydrogen atom ([H]) | 89.5 |
| C-H | CN=C([CH]C(=O)O)OC + hydrogen atom ([H]) | 88.6 |
| C-C | CN=[C]OC + [CH2]C(=O)O | 87.9 |
| C-C | [CH2]C(=NC)OC + O=[C]O | 84.1 |
| C-N | methyl radical ([CH3]) + COC(=[N])CC(=O)O | 79.8 |
| C-O | CN=C([O])CC(=O)O + methyl radical ([CH3]) | 70.5 |

O=CCO[SiH2]Oc1ccccc1

| bond | radicals formed | bond dissociation enthalpy (kcal/mol) |
| --- | --- | --- |
| O-Si | [O]CC=O + [SiH2]Oc1ccccc1 | 121.7 |
| C-H | O=CCO[SiH2]Oc1[c]cccc1 + hydrogen atom ([H]) | 114.2 |
| C-H | O=CCO[SiH2]Oc1cc[c]cc1 + hydrogen atom ([H]) | 113.5 |
| C-H | O=CCO[SiH2]Oc1c[c]ccc1 + hydrogen atom ([H]) | 112.5 |
| C-O | [O][SiH2]OCC=O + phenyl radical ([c]1ccccc1) | 112.4 |
| O-Si | O=CCO[SiH2] + phenoxy radical ([O]c1ccccc1) | 101.8 |
| Si-H | O=CCO[SiH]Oc1ccccc1 + hydrogen atom ([H]) | 96.2 |
| C-H | O=[C]CO[SiH2]Oc1ccccc1 + hydrogen atom ([H]) | 90.3 |
| C-O | [CH2]C=O + [O][SiH2]Oc1ccccc1 | 88.5 |
| C-C | formyl radical ([CH]=O) + [CH2]O[SiH2]Oc1ccccc1 | 80.3 |
| C-H | O=C[CH]O[SiH2]Oc1ccccc1 + hydrogen atom ([H]) | 79.2 |